# Calculated isomers (gas phase, 298.15 K)

## C9H23N2PSi (±0.01 eV)

| isomer | enthalpy above the lowest of these (eV) |
| --- | --- |
| CP(C)[C@H]1NCNC[C@H]1[Si](C)(C)C | 0.031 |
| CP(C)[C@H]1NCNC[C@@H]1[Si](C)(C)C | 0.000 |

## C6H10FNO (±0.008 eV)

| isomer | enthalpy above the lowest of these (eV) |
| --- | --- |
| C=CO[C@H](F)/C=C\CN | 0.093 |
| C=CO[C@H](F)/C=C/CN | 0.000 |

## C5H6ClFO2 (±0.018 eV)

| isomer | enthalpy above the lowest of these (eV) |
| --- | --- |
| C=C[C@H](F)OC(=O)CCl | 0.316 |
| O=C(F)/C=C/[C@H](O)CCl | 0.000 |

## C12H10N2O2S (±0.012 eV)

| isomer | enthalpy above the lowest of these (eV) |
| --- | --- |
| O=C(Cc1cccs1)O/N=C\c1ccncc1 | 0.058 |
| O=C(Cc1cccs1)O/N=C/c1ccncc1 | 0.000 |

## C5H7NO3 (±0.008 eV)

| isomer | enthalpy above the lowest of these (eV) |
| --- | --- |
| NC(=O)/C=C/CC(=O)O | 0.091 |
| NC(=O)/C=C\CC(=O)O | 0.000 |

## C6H9NO3 (±0.02 eV)

| isomer | enthalpy above the lowest of these (eV) |
| --- | --- |
| C#CCC[C@H](C)O[N+](=O)[O-] | 4.685 |
| COCCC(=C=O)C(N)=O | 0.000 |

## C8H16N2O2S (±0.01 eV)

| isomer | enthalpy above the lowest of these (eV) |
| --- | --- |
| CC(C)[C@]1(NO/C=N/O)CCCS1 | 0.075 |
| CC(C)[C@]1(NO/C=N\O)CCCS1 | 0.000 |

## C11H12F3NO3 (±0.012 eV)

| isomer | enthalpy above the lowest of these (eV) |
| --- | --- |
| CO/C(COC(F)(F)F)=N\COc1ccccc1 | 0.196 |
| CO/C(COC(F)(F)F)=N/COc1ccccc1 | 0.000 |